Computed conformers (gas phase, atoms numbered as in the SMILES, hydrogens last, ±0.1 kcal/mol)

CC(C)[C@@H]1C[C@@](C)(Cl)[C@]2(F)[C@@H](C)CCS[C@@]23NCC[C@@]3(F)[C@H]1S

conformer: shape | energy above the lowest (kcal/mol)
1: C1-C2-C4-C5 50°; C20-C22-S23-H51 87°; C6 on C9 axial; F10 on C9 equatorial; C12 on C11 axial; N17 on C16 axial; C20 on C16 equatorial | 0.00
2: C1-C2-C4-C5 51°; C20-C22-S23-H51 -88°; C6 on C9 axial; F10 on C9 equatorial; C12 on C11 axial; N17 on C16 axial; C20 on C16 equatorial | 0.61
3: C1-C2-C4-C5 -58°; C20-C22-S23-H51 -95°; C6 on C9 axial; F10 on C9 equatorial; C12 on C11 axial; N17 on C16 axial; C20 on C16 equatorial | 3.00
4: C1-C2-C4-C5 -174°; C20-C22-S23-H51 -97° | 4.66

CC(C)[C@@H]1C[C@@](C)(Cl)[C@]2(F)[C@H](C)CCS[C@@]23NCC[C@@]3(F)[C@@H]1S

1: C1-C2-C4-C5 53°; C20-C22-S23-H51 -65°; C6 on C9 axial; F10 on C9 equatorial; C12 on C11 equatorial; N17 on C16 axial; C20 on C16 equatorial | 0.00
2: C1-C2-C4-C5 54°; C20-C22-S23-H51 -66°; C6 on C9 axial; F10 on C9 equatorial; C12 on C11 equatorial; N17 on C16 axial; C20 on C16 equatorial | 1.94
3: C1-C2-C4-C5 -45°; C20-C22-S23-H51 -57°; C6 on C9 axial; F10 on C9 equatorial; C12 on C11 equatorial; N17 on C16 axial; C20 on C16 equatorial | 2.89
4: C1-C2-C4-C5 -45°; C20-C22-S23-H51 154°; C6 on C9 axial; F10 on C9 equatorial; C12 on C11 equatorial; N17 on C16 axial; C20 on C16 equatorial | 3.92

CC(C)[C@@H]1C[C@@](C)(Cl)[C@]2(F)[C@H](C)CCS[C@]23NCC[C@]3(F)[C@H]1S

1: C1-C2-C4-C5 -67°; C20-C22-S23-H51 64° | 0.00
2: C1-C2-C4-C5 -73°; C20-C22-S23-H51 -71° | 1.04
3: C1-C2-C4-C5 -67°; C20-C22-S23-H51 61° | 2.98
4: C1-C2-C4-C5 -74°; C20-C22-S23-H51 164° | 3.35
5: C1-C2-C4-C5 -70°; C20-C22-S23-H51 -72° | 3.58

CC(C)[C@@H]1C[C@@](C)(O)[C@@H]1C#N

1: C1-C2-C4-C5 172°; C5-C6-O8-H25 -74° | 0.00
2: C1-C2-C4-C5 -60°; C5-C6-O8-H25 -172° | 0.39
3: C1-C2-C4-C5 -64°; C5-C6-O8-H25 35° | 0.99
4: C1-C2-C4-C5 -60°; C5-C6-O8-H25 -89° | 1.04
5: C1-C2-C4-C5 47°; C5-C6-O8-H25 -85° | 2.82

CC(C)[C@@H]1C[C@@](C)(O)[C@H]1C#N

1: C1-C2-C4-C5 170°; C5-C6-O8-H25 160° | 0.00
2: C1-C2-C4-C5 -68°; C5-C6-O8-H25 59° | 1.48
3: C1-C2-C4-C5 56°; C5-C6-O8-H25 161° | 1.52
4: C1-C2-C4-C5 -67°; C5-C6-O8-H25 -74° | 2.23
5: C1-C2-C4-C5 55°; C5-C6-O8-H25 54° | 3.54

CC(C)[C@@H]1C[C@](C)(O)[C@@H]1C#N

1: C1-C2-C4-C5 172°; C5-C6-O8-H25 -56° | 0.00
2: C1-C2-C4-C5 172°; C5-C6-O8-H25 -179° | 2.02
3: C1-C2-C4-C5 177°; C5-C6-O8-H25 -161° | 2.74
4: C1-C2-C4-C5 38°; C5-C6-O8-H25 -57° | 3.22